**Calculated enthalpies of homolysis of C=CC=CC=CCO (gas phase, 298.15 K, machine-learned potential, ±1.9 kJ/mol)**

bond	radicals formed	enthalpy of homolysis (kJ/mol)
C-C	[CH]=C + [CH]=CC=CCO	492
C-C	[CH]=CC=C + [CH]=CCO	495
C-C	[CH]=CC=CC=C + [CH2]O	413
C-O	[CH2]C=CC=CC=C + [OH]	298
C-H	[CH]=CC=CC=CCO + [H]	468
C-H	C=[C]C=CC=CCO + [H]	408
C-H	C=C[C]=CC=CCO + [H]	462
C-H	C=CC=[C]C=CCO + [H]	436
C-H	C=CC=C[C]=CCO + [H]	406
C-H	C=CC=CC=[C]CO + [H]	462
C-H	C=CC=CC=C[CH]O + [H]	304
O-H	C=CC=CC=CC[O] + [H]	441